Conformers, computed (gas phase, atoms numbered as in the SMILES, hydrogens last, from a machine-learned potential, ±0.004 eV):

O=C[C@@H]1CCC[C@](O)(/N=C\c2cncc3nccnc23)C1

| conformer | shape | ΔE (eV) |
| --- | --- | --- |
| 1 | O1-C2-C3-C4 -17°; C6-C7-O8-H30 -175°; C6-C7-N9-C10 90°; N9-C10-C11-C12 -98°; C2 on C3 axial; O8 on C7 equatorial; N9 on C7 axial; hydrogen bond O8-H···N19 2.27 Å | 0.000 |
| 2 | O1-C2-C3-C4 121°; C6-C7-O8-H30 -65°; C6-C7-N9-C10 150°; N9-C10-C11-C12 99°; C2 on C3 equatorial; O8 on C7 axial; N9 on C7 equatorial; hydrogen bond O8-H···N19 2.26 Å | 0.009 |
| 3 | O1-C2-C3-C4 -19°; C6-C7-O8-H30 -48°; C6-C7-N9-C10 125°; N9-C10-C11-C12 121°; C2 on C3 axial; O8 on C7 equatorial; N9 on C7 axial; hydrogen bond O8-H···N19 2.07 Å | 0.023 |
| 4 | O1-C2-C3-C4 126°; C6-C7-O8-H30 170°; C6-C7-N9-C10 113°; N9-C10-C11-C12 105°; C2 on C3 equatorial; O8 on C7 axial; N9 on C7 equatorial | 0.035 |
| 5 | O1-C2-C3-C4 -19°; C6-C7-O8-H30 170°; C6-C7-N9-C10 106°; N9-C10-C11-C12 -61°; C2 on C3 axial; O8 on C7 equatorial; N9 on C7 axial | 0.050 |

O=C[C@@H]1CCC[C@@H](O)[C@@H]1/C=N/O

| conformer | shape | ΔE (eV) |
| --- | --- | --- |
| 1 | O1-C2-C3-C4 -12°; C6-C7-O8-H22 -176°; C7-C9-C10-N11 1°; C10-N11-O12-H25 -180°; C2 on C3 axial; O8 on C7 equatorial; C10 on C9 equatorial; hydrogen bond O8-H···N11 2.12 Å | 0.000 |
| 2 | O1-C2-C3-C4 126°; C6-C7-O8-H22 -179°; C7-C9-C10-N11 20°; C10-N11-O12-H25 179°; C2 on C3 axial; O8 on C7 equatorial; C10 on C9 equatorial; hydrogen bond O8-H···N11 2.04 Å | 0.015 |
| 3 | O1-C2-C3-C4 120°; C6-C7-O8-H22 170°; C7-C9-C10-N11 109°; C10-N11-O12-H25 -179°; C2 on C3 axial; O8 on C7 equatorial; C10 on C9 equatorial | 0.036 |
| 4 | O1-C2-C3-C4 -105°; C6-C7-O8-H22 -174°; C7-C9-C10-N11 1°; C10-N11-O12-H25 179°; C2 on C3 axial; O8 on C7 equatorial; C10 on C9 equatorial; hydrogen bond O8-H···N11 2.14 Å | 0.069 |
| 5 | O1-C2-C3-C4 -1°; C6-C7-O8-H22 -170°; C7-C9-C10-N11 110°; C10-N11-O12-H25 -178°; C2 on C3 equatorial; O8 on C7 axial; C10 on C9 axial | 0.085 |

O=C[C@@H]1CCC[C@@H](O)[C@@H]1/C=N\O

| conformer | shape | ΔE (eV) |
| --- | --- | --- |
| 1 | O1-C2-C3-C4 123°; C6-C7-O8-H22 -176°; C7-C9-C10-N11 154°; C10-N11-O12-H25 -178°; C2 on C3 axial; O8 on C7 equatorial; C10 on C9 equatorial | 0.000 |
| 2 | O1-C2-C3-C4 -12°; C6-C7-O8-H22 -164°; C7-C9-C10-N11 -24°; C10-N11-O12-H25 -179°; C2 on C3 axial; O8 on C7 equatorial; C10 on C9 equatorial; hydrogen bond O8-H···O12 2.11 Å | 0.057 |
| 3 | O1-C2-C3-C4 128°; C6-C7-O8-H22 -66°; C7-C9-C10-N11 74°; C10-N11-O12-H25 176°; C2 on C3 equatorial; O8 on C7 axial; C10 on C9 axial | 0.062 |
| 4 | O1-C2-C3-C4 -3°; C6-C7-O8-H22 -172°; C7-C9-C10-N11 124°; C10-N11-O12-H25 179°; C2 on C3 equatorial; O8 on C7 axial; C10 on C9 axial | 0.074 |
| 5 | O1-C2-C3-C4 -115°; C6-C7-O8-H22 -179°; C7-C9-C10-N11 146°; C10-N11-O12-H25 180°; C2 on C3 equatorial; O8 on C7 axial; C10 on C9 axial | 0.103 |

O=C[C@@H]1CCC[C@@H](O)[C@H]1/C=N\O

| conformer | shape | ΔE (eV) |
| --- | --- | --- |
| 1 | O1-C2-C3-C4 0°; C6-C7-O8-H22 -59°; C7-C9-C10-N11 -143°; C10-N11-O12-H25 -180°; C2 on C3 equatorial; O8 on C7 axial; C10 on C9 equatorial | 0.000 |
| 2 | O1-C2-C3-C4 112°; C6-C7-O8-H22 154°; C7-C9-C10-N11 76°; C10-N11-O12-H25 -179°; C2 on C3 equatorial; O8 on C7 axial; C10 on C9 equatorial; hydrogen bond O8-H···O12 1.91 Å | 0.000 |
| 3 | O1-C2-C3-C4 -116°; C6-C7-O8-H22 -62°; C7-C9-C10-N11 -141°; C10-N11-O12-H25 -179°; C2 on C3 equatorial; O8 on C7 axial; C10 on C9 equatorial | 0.032 |

O=C[C@@H]1CCC[C@H](S[C@@H](C(=O)Nc2cnccn2)n2ccnc2)S1

| conformer | shape | ΔE (eV) |
| --- | --- | --- |
| 1 | O1-C2-C3-C4 -18°; C6-C7-S8-C9 174°; C7-S8-C9-C10 179°; S8-C9-C10-O11 -33°; C9-C10-N12-C13 176°; C2 on C3 axial; S8 on C7 axial | 0.000 |
| 2 | O1-C2-C3-C4 -17°; C6-C7-S8-C9 49°; C7-S8-C9-C10 65°; S8-C9-C10-O11 -69°; C9-C10-N12-C13 -177°; C2 on C3 axial; S8 on C7 axial | 0.074 |
| 3 | O1-C2-C3-C4 -14°; C6-C7-S8-C9 166°; C7-S8-C9-C10 177°; S8-C9-C10-O11 93°; C9-C10-N12-C13 -18°; C2 on C3 axial; S8 on C7 axial | 0.142 |
| 4 | O1-C2-C3-C4 -15°; C6-C7-S8-C9 40°; C7-S8-C9-C10 58°; S8-C9-C10-O11 -148°; C9-C10-N12-C13 179°; C2 on C3 axial; S8 on C7 axial | 0.153 |
| 5 | O1-C2-C3-C4 123°; C6-C7-S8-C9 68°; C7-S8-C9-C10 57°; S8-C9-C10-O11 -81°; C9-C10-N12-C13 -176°; C2 on C3 equatorial; S8 on C7 equatorial | 0.238 |

O=C[C@@H]1CCC[C@H](S[C@H](C(=O)Nc2cnccn2)n2ccnc2)S1

| conformer | shape | ΔE (eV) |
| --- | --- | --- |
| 1 | O1-C2-C3-C4 -117°; C6-C7-S8-C9 -75°; C7-S8-C9-C10 -172°; S8-C9-C10-O11 -120°; C9-C10-N12-C13 -180°; C2 on C3 equatorial; S8 on C7 equatorial | 0.000 |
| 2 | O1-C2-C3-C4 -4°; C6-C7-S8-C9 -60°; C7-S8-C9-C10 -151°; S8-C9-C10-O11 77°; C9-C10-N12-C13 -180°; C2 on C3 equatorial; S8 on C7 equatorial | 0.020 |
| 3 | O1-C2-C3-C4 2°; C6-C7-S8-C9 157°; C7-S8-C9-C10 56°; S8-C9-C10-O11 80°; C9-C10-N12-C13 174° | 0.123 |
| 4 | O1-C2-C3-C4 123°; C6-C7-S8-C9 74°; C7-S8-C9-C10 171°; S8-C9-C10-O11 144°; C9-C10-N12-C13 -176°; C2 on C3 equatorial; S8 on C7 equatorial | 0.137 |
| 5 | O1-C2-C3-C4 -9°; C6-C7-S8-C9 177°; C7-S8-C9-C10 -71°; S8-C9-C10-O11 70°; C9-C10-N12-C13 178° | 0.159 |